Calculated reaction thermochemistry (isolated molecules, 298.15 K, ±0.4 to 0.8 kcal/mol)

reaction: type; heat of reaction (kcal/mol); ΔG (kcal/mol)
CC(C)(C)CC(=O)C=Cc1cccs1 + Br (hydrogen bromide) -> CC(C)(C)CC(=O)CC(Br)c1cccs1: addition of hydrogen bromide to the C=C bond; -11.9; -0.5
CC(=O)NC(CC1CCC1)C(=O)O + CO (methanol) -> COC(=O)C(CC1CCC1)NC(C)=O + O (water): esterification with methanol; -5.3; -4.0
O=C(O)c1nnon1 + CO (methanol) -> COC(=O)c1nnon1 + O (water): esterification with methanol; -6.0; -4.8
CC#CN + C (methane) -> C#CN (aminoacetylene) + CC (ethane): exchange of groups with methane; 5.5; 6.1